Reaction enthalpies from bond strengths (calculated, gas phase, 298.15 K, bond dissociation enthalpies in kJ/mol, ±3 kJ/mol):

C(=Cc1cccnn1)c1cccnc1 + O (water) → Oc1cccnn1 + C=Cc1cccnc1 (3-vinylpyridine)
Broken: C-C in C(=Cc1cccnn1)c1cccnc1 480.2, O-H in O (water) 496.4
Formed: C-O in Oc1cccnn1 484.1, C-H in C=Cc1cccnc1 (3-vinylpyridine) 464.4
ΔH = 976.6 - 948.5 = 28.1 kJ/mol